Acidities of Oc1ccc(S)cn1, calculated (isolated molecules, 298.15 K, from a machine-learned potential, ±1.9 kJ/mol)

ion formed: atom, deprotonation enthalpy (kJ/mol)
- Oc1ccc([S-])cn1: S, 1405.7
- [O-]c1ccc(S)cn1: O, 1427.3